Dissociation curves (computed, gas phase, molecules kept rigid in the shapes that they have in contact, zero with the same shapes far apart, ±0.4 kJ/mol)

**S=C=NCCl and C1CCOC1 (tetrahydrofuran), Cl···C**

distance (Å)	energy (kJ/mol)
3.30	-15.5
3.50	-28.4
3.70	-31.3
3.90	-29.7
4.10	-26.3
4.40	-20.6
4.70	-15.7
5.20	-9.8
5.70	-6.0
6.70	-2.4
7.70	-1.2
9.70	-0.4

**N[C@@H](O)CO and O=c1cccc[nH]1 (2-pyridone), H···O**

distance (Å)	energy (kJ/mol)
1.40	-27.0
1.60	-67.2
1.80	-75.9
2.00	-71.2
2.20	-61.7
2.50	-46.7
2.80	-34.2
3.30	-20.3
3.80	-12.4
4.80	-5.2
5.80	-2.5
7.80	-0.9

**O/C=C/CF and c1ccsc1 (thiophene), H···S**

distance (Å)	energy (kJ/mol)
2.55	-11.7
2.75	-20.8
2.95	-22.9
3.15	-21.8
3.35	-19.3
3.65	-15.2
3.95	-11.6
4.45	-7.3
4.95	-4.8
5.95	-2.1
6.95	-1.1
8.95	-0.4

**Cc1ccccc1 (toluene) and O=c1cccc[nH]1 (2-pyridone), C···H**

distance (Å)	energy (kJ/mol)
2.04	-18.0
2.24	-30.3
2.44	-33.1
2.64	-31.5
2.84	-28.0
3.14	-22.1
3.44	-16.9
3.94	-10.5
4.44	-6.5
5.44	-2.7
6.44	-1.2
8.44	-0.3

**OC[C@@H]1C=N1 and Fc1ccccc1 (fluorobenzene), C···C**

distance (Å)	energy (kJ/mol)
2.84	-10.1
3.04	-19.1
3.24	-21.2
3.44	-20.0
3.64	-17.5
3.94	-13.4
4.24	-9.8
4.74	-5.7
5.24	-3.3
6.24	-1.1
7.24	-0.5
9.24	-0.1

**COCC#[N+][O-] and CNC (dimethylamine), C···N**

distance (Å)	energy (kJ/mol)
2.91	-10.6
3.11	-21.3
3.31	-23.6
3.51	-22.3
3.71	-19.6
4.01	-15.2
4.31	-11.4
4.81	-6.9
5.31	-4.3
6.31	-1.7
7.31	-0.8
9.31	-0.2